## Isomers (computed, isolated molecules, 298.15 K)

### C10H11BO4 (±0.03 eV)

isomer: enthalpy above the lowest of these (eV)
O=C(O)C/C=C\c1cccc(B(O)O)c1: 0.000
CC(=O)O/C=C\c1cccc(B(O)O)c1: 0.404
O=C(/C=C\B(O)O)OCc1ccccc1: 0.481
O=C(CC(=O)B(O)O)Cc1ccccc1: 0.607
O=C(OC1CC1)c1cccc(B(O)O)c1: 0.979
O=C(/C=C/[C@H](O)c1ccccc1)B(O)O: 1.238
O=C(/C=C/B(O)O)COc1ccccc1: 1.435
COc1ccc(C(=C=O)CB(O)O)cc1: 1.536

### C17H22N2O4S (±0.015 eV)

O=S(=O)(N[C@]12CCCCC[C@@H]1NCOC2)c1cc2ccccc2o1: 0.000
O=S(=O)(N[C@]12CCCCC[C@H]1NCOC2)c1cc2ccccc2o1: 0.089

### C5H5NO4 (±0.02 eV)

N#CCC(=O)[C@H](O)C(=O)O: 0.000
N#C[C@](O)(CC=O)C(=O)O: 0.309
C#C[C@H](O)C(=O)C[N+](=O)[O-]: 4.947

### C13H14N6S (±0.013 eV)

C=C(/C=C(N)/C=N/c1ncn[nH]1)c1cncc(SC)c1: 0.000
C=C(/C=C(N)\C=N\c1ncn[nH]1)c1cncc(SC)c1: 0.138
C=C(/C=C(N)/C=N\c1ncn[nH]1)c1cncc(SC)c1: 0.229
C=C(/C=C(N)\C=N/c1ncn[nH]1)c1cncc(SC)c1: 0.364

### C13H19BN6O3 (±0.014 eV)

CC(C)OB(O)c1ccnc(O[C@H]2c3[nH]nnc3NC[C@H]2C)n1: 0.000
CC(C)OB(O)c1ccnc(O[C@H]2c3[nH]nnc3NC[C@@H]2C)n1: 0.056

### C6H6ClFN2O (±0.009 eV)

CO/N=C/c1cc(F)[nH]c1Cl: 0.000
CO/N=C\c1cc(F)[nH]c1Cl: 0.024

### C10H16O4 (±0.03 eV)

C=C(C)C[C@H](C)OC(=O)COC(C)=O: 0.000
CC(=O)OC[C@H](C)OC(=O)CC1CC1: 0.348
CC(=O)OCC(=O)O[C@H](C)CC1CC1: 0.390
CC(=O)CCOC(=O)OCC1CCC1: 0.690

### C5H9ClO (±0.014 eV)

O[C@H]1CCC[C@H]1Cl: 0.000
Cl[C@H]1CCCCO1: 0.122
C[C@H](CCl)CC=O: 0.193
C/C(=C\CO)CCl: 0.761
ClCCC[C@H]1CO1: 1.244